# Computed reaction energies (gas phase, 298.15 K, machine-learned potential, ±0.6 kcal/mol)

reaction	type	heat of reaction (kcal/mol)	Gibbs energy of reaction (kcal/mol)
CC(=O)CC(=O)OO + methanol (CO) ⇌ COC(C)(O)CC(=O)OO	addition of methanol to the carbonyl group	-10.7	3.0
CC(=O)CC(=O)OO + hydrogen cyanide (C#N) ⇌ CC(O)(C#N)CC(=O)OO	addition of hydrogen cyanide to the carbonyl group	-12.9	-0.8
CC(=O)CC(=O)OO + hydroxylamine (NO) ⇌ CC(CC(=O)OO)=NO + water (O)	oxime formation	-12.0	-10.1
CC(=O)CC(=O)OO + hydrogen ([H][H]) ⇌ CC(O)CC(=O)OO	hydrogenation of the C=O bond	-18.3	-8.8
CC(=O)CC(=O)OO + chlorine (ClCl) ⇌ O=C(CCl)CC(=O)OO + hydrogen chloride (Cl)	chlorination of a saturated carbon	-24.6	-23.8
CC(=O)CC(=O)OO + methylamine (CN) ⇌ CN=C(C)CC(=O)OO + water (O)	imine formation with methylamine	-1.9	-1.0
CC(=O)CC(=O)OO + water (O) ⇌ CC(O)(O)CC(=O)OO	hydration of the carbonyl group	-9.7	2.8
CC(=O)CC(=O)OO + hydrogen ([H][H]) ⇌ CC(=O)CC(=O)O + water (O)	reduction of the hydroperoxide with hydrogen	-79.2	-81.7
c1ccc2c3c(cnc2c1)CCNCC3 + chlorine (ClCl) ⇌ ClC1CNCCc2cnc3ccccc3c21 + hydrogen chloride (Cl)	chlorination of a saturated carbon	-29.0	-28.4
c1ccc2c3c(cnc2c1)CCNCC3 + chlorine (ClCl) ⇌ ClC1CNCCc2c1cnc1ccccc21 + hydrogen chloride (Cl)	chlorination of a saturated carbon	-29.7	-29.0
c1ccc2c3c(cnc2c1)CCNCC3 + chlorine (ClCl) ⇌ Clc1cccc2c3c(cnc12)CCNCC3 + hydrogen chloride (Cl)	chlorination of the aromatic ring	-27.5	-26.9
c1ccc2c3c(cnc2c1)CCNCC3 + nitric acid (O[N+](=O)[O-]) ⇌ O=[N+]([O-])c1cccc2c3c(cnc12)CCNCC3 + water (O)	nitration of the aromatic ring with nitric acid	-24.5	-23.3
c1ccc2c3c(cnc2c1)CCNCC3 + nitric acid (O[N+](=O)[O-]) ⇌ O=[N+]([O-])c1cccc2ncc3c(c12)CCNCC3 + water (O)	nitration of the aromatic ring with nitric acid	-23.7	-21.7
c1ccc2c3c(cnc2c1)CCNCC3 + chlorine (ClCl) ⇌ Clc1nc2ccccc2c2c1CCNCC2 + hydrogen chloride (Cl)	chlorination of the aromatic ring	-30.1	-29.6
C#CCC(=O)CO + chlorine (ClCl) ⇌ C#CCC(=O)C(O)Cl + hydrogen chloride (Cl)	chlorination of a saturated carbon	-31.1	-30.2
C#CCC(=O)CO + hydrogen cyanide (C#N) ⇌ C#CCC(O)(C#N)CO	addition of hydrogen cyanide to the carbonyl group	-11.8	-0.3
C#CCC(=O)CO + methylamine (CN) ⇌ C#CCC(CO)=NC + water (O)	imine formation with methylamine	-1.3	-0.3
C#CCC(=O)CO ⇌ C#CCC(=O)C=O + hydrogen ([H][H])	loss of hydrogen from the alcohol	24.7	15.7
C#CCC(=O)CO + hydrogen ([H][H]) ⇌ C=CCC(=O)CO	hydrogenation of the C#C bond to C=C	-41.1	-32.2
C#CCC(=O)CO + hydrogen ([H][H]) ⇌ C#CCC(O)CO	hydrogenation of the C=O bond	-16.3	-7.4
C#CCC(=O)CO + hydroxylamine (NO) ⇌ C#CCC(CO)=NO + water (O)	oxime formation	-9.5	-8.1
C#CCC(=O)CO + methanol (CO) ⇌ C#CCC(O)(CO)OC	addition of methanol to the carbonyl group	-10.0	3.3
COC(=O)C(=O)Cc1ccc(Cl)cc1 + chlorine (ClCl) ⇌ COC(=O)C(=O)C(Cl)c1ccc(Cl)cc1 + hydrogen chloride (Cl)	chlorination of a saturated carbon	-25.3	-24.6
COC(=O)C(=O)Cc1ccc(Cl)cc1 + methane (C) ⇌ CCc1ccc(Cl)cc1 + COC(=O)C=O	exchange of groups with methane	10.3	7.3
COC(=O)C(=O)Cc1ccc(Cl)cc1 + nitric acid (O[N+](=O)[O-]) ⇌ COC(=O)C(=O)Cc1ccc(Cl)c([N+](=O)[O-])c1 + water (O)	nitration of the aromatic ring with nitric acid	-23.0	-21.3
COC(=O)C(=O)Cc1ccc(Cl)cc1 + hydroxylamine (NO) ⇌ COC(=O)C(Cc1ccc(Cl)cc1)=NO + water (O)	oxime formation	-14.6	-12.6
COC(=O)C(=O)Cc1ccc(Cl)cc1 + methanol (CO) ⇌ COC(=O)C(O)(Cc1ccc(Cl)cc1)OC	addition of methanol to the carbonyl group	-13.9	-0.3
COC(=O)C(=O)Cc1ccc(Cl)cc1 + chlorine (ClCl) ⇌ O=C(Cc1ccc(Cl)cc1)C(=O)OCCl + hydrogen chloride (Cl)	chlorination of a saturated carbon	-27.3	-26.2
COC(=O)C(=O)Cc1ccc(Cl)cc1 + methane (C) ⇌ CC(=O)Cc1ccc(Cl)cc1 + methyl formate (COC=O)	exchange of groups with methane	1.1	-1.7
COC(=O)C(=O)Cc1ccc(Cl)cc1 + hydrogen cyanide (C#N) ⇌ COC(=O)C(O)(C#N)Cc1ccc(Cl)cc1	addition of hydrogen cyanide to the carbonyl group	-15.7	-3.9
CC(=O)NC1CCO1 + water (O) ⇌ acetic acid (CC(=O)O) + NC1CCO1	hydrolysis of the C(=O)-N bond	1.3	0.6
CC(=O)NC1CCO1 + methane (C) ⇌ ethane (CC) + O=CNC1CCO1	exchange of groups with methane	9.1	9.0
CC(=O)NC1CCO1 + chlorine (ClCl) ⇌ CC(=O)NC1OCC1Cl + hydrogen chloride (Cl)	chlorination of a saturated carbon	-29.6	-28.9
CC(=O)NC1CCO1 + chlorine (ClCl) ⇌ CC(=O)NC1CC(Cl)O1 + hydrogen chloride (Cl)	chlorination of a saturated carbon	-33.4	-32.8
CC#CC=CC=NO + water (O) ⇌ CC#CCC(O)C=NO	addition of water to the C=C bond	-4.2	6.9
CC#CC=CC=NO + hydrogen chloride (Cl) ⇌ CC#CC(Cl)CC=NO	addition of hydrogen chloride to the C=C bond	-5.4	5.2
CC#CC=CC=NO + chlorine (ClCl) ⇌ ON=CC=CC#CCCl + hydrogen chloride (Cl)	chlorination of a saturated carbon	-23.4	-22.6
CC#CC=CC=NO + hydrogen bromide (Br) ⇌ CC#CCC(Br)C=NO	addition of hydrogen bromide to the C=C bond	-9.3	1.2
CC#CC=CC=NO + hydrogen ([H][H]) ⇌ CC#CC=CCNO	hydrogenation of the C=N bond	-9.8	-1.3
CC#CC=CC=NO + 1,3-butadiene (C=CC=C) ⇌ CC#CC1CC=CCC1C=NO	Diels-Alder reaction with 1,3-butadiene	-33.1	-18.6
CC#CC=CC=NO + hydrogen chloride (Cl) ⇌ CC#CCC(Cl)C=NO	addition of hydrogen chloride to the C=C bond	-7.0	3.4
CC#CC=CC=NO + bromine (BrBr) ⇌ CC#CC(Br)C(Br)C=NO	addition of bromine to the C=C bond	-18.2	-7.0